Bond dissociation enthalpies, calculated (gas phase, 298.15 K, some bonds left out, machine-learned potential, ±0.4 kcal/mol):

**OC1C=C1**

bond: radicals formed | bond dissociation enthalpy (kcal/mol)
- O-H: [O]C1C=C1 + hydrogen atom, [H] | 95.2
- C-O: hydroxyl radical, [OH] + [CH]1C=C1 | 99.4
- C-H: O[C]1C=C1 + hydrogen atom, [H] | 100.7
- C-H: OC1[C]=C1 + hydrogen atom, [H] | 104.1

**OC1C=C1S**

- C-S: OC1[C]=C1 + sulfanyl radical, [SH] | 83.2
- C-O: hydroxyl radical, [OH] + SC1=C[CH]1 | 98.5
- C-H: O[C]1C=C1S + hydrogen atom, [H] | 100.5
- C-H: OC1[C]=C1S + hydrogen atom, [H] | 106.0

**OCC1=CC1**

- C-O: hydroxyl radical, [OH] + [CH2]C1=CC1 | 77.3
- C-H: O[CH]C1=CC1 + hydrogen atom, [H] | 78.3
- C-C: [CH2]O + [C]1=CC1 | 97.3
- C-H: OCC1=C[CH]1 + hydrogen atom, [H] | 99.4
- O-H: [O]CC1=CC1 + hydrogen atom, [H] | 105.9
- C-H: OCC1=[C]C1 + hydrogen atom, [H] | 109.2